Distorted molecules, computed positions (Å), displacements from the relaxed shape (Å), forces (meV/Å, ±9) and work on the way back, half of force times distance (meV). Atoms in the order of the SMILES, hydrogens last

CS[C@H](C=O)/C=C/C(F)F:

18
positions, displacements, forces, work
C 2.432 -0.734 -0.192 -0.003 0.123 0.042 799 -8559 -3292 597
S 1.194 -1.861 0.602 0.000 0.000 0.000 411 822 -172 0
C -0.339 -1.188 -0.137 0.000 0.000 0.000 -98 -79 -4 0
C -0.271 -1.641 -1.575 0.000 0.000 0.000 28 28 39 0
O 0.049 -0.919 -2.488 0.000 0.000 0.000 -4 6 -25 0
C -0.485 0.285 0.022 0.000 0.000 0.000 -40 -45 71 0
C -1.302 0.849 0.909 0.000 0.000 0.000 8 4 -11 0
C -1.414 2.325 1.031 0.000 0.000 0.000 -18 -21 -7 0
F -1.099 2.718 2.296 0.000 0.000 0.000 11 4 10 0
F -2.700 2.717 0.817 0.000 0.000 0.000 -5 6 2 0
H 2.306 -0.890 -1.313 0.000 0.000 0.000 70 758 1386 0
H 2.409 0.171 0.118 0.000 0.000 0.000 -165 5930 2071 0
H 3.394 -1.298 0.026 0.000 0.000 0.000 -989 1110 -8 0
H -1.130 -1.730 0.382 0.000 0.000 0.000 -40 17 -10 0
H -0.460 -2.716 -1.729 0.000 0.000 0.000 -3 -9 -3 0
H 0.106 0.902 -0.642 0.000 0.000 0.000 19 15 -30 0
H -1.921 0.267 1.582 0.000 0.000 0.000 11 7 -9 0
H -0.773 2.865 0.336 0.000 0.000 0.000 3 6 -5 0

Sum of the work: 597 meV. Energy above the relaxed shape: 540 meV

CC(=O)Nc1ccnc(CCl)n1:

20
positions, displacements, forces, work
C -3.351 0.433 1.670 -0.095 -0.006 -0.090 5291 -812 6075 522
C -1.787 0.758 1.596 -0.002 0.036 -0.004 779 330 498 -4
O -1.105 1.467 2.399 0.066 0.028 0.038 -2740 -2323 -2650 173
N -1.234 0.043 0.511 -0.034 -0.029 -0.024 386 1038 946 33
C 0.110 0.085 0.108 -0.019 -0.014 -0.031 -689 -51 631 3
C 1.069 0.812 0.769 -0.062 -0.032 0.006 3351 -5 -1883 109
C 2.422 0.772 0.164 0.031 0.037 -0.041 -4250 -2232 -605 95
N 2.641 -0.009 -0.908 -0.025 0.013 -0.044 274 730 1102 23
C 1.568 -0.724 -1.367 -0.062 -0.041 0.007 5084 383 -2364 174
C 1.908 -1.592 -2.612 0.016 -0.069 -0.028 -1367 828 2185 70
Cl 1.493 -0.652 -4.055 0.045 -0.035 0.004 57 -270 -100 -6
N 0.394 -0.693 -0.957 0.019 -0.026 -0.033 -4045 36 1585 65
H -3.347 -0.368 2.548 0.030 -0.012 0.053 -292 1393 -1885 63
H -3.756 1.275 2.100 -0.017 -0.057 -0.043 -1410 1780 511 50
H -3.754 0.062 0.852 -0.023 -0.069 0.021 -1795 -1423 -3758 -30
H -1.855 -0.502 -0.070 -0.077 -0.001 -0.013 198 90 62 8
H 0.961 1.441 1.604 0.036 -0.014 -0.019 -665 345 770 22
H 3.179 1.310 0.653 -0.044 0.032 0.021 1187 591 115 15
H 2.961 -1.807 -2.576 0.014 -0.048 0.080 161 -276 -313 5
H 1.224 -2.433 -2.446 -0.057 -0.014 0.124 481 -153 -921 70

Sum of the work: 1459 meV. Energy above the relaxed shape: 1469 meV